Geometry, computed (isolated molecules, Å, at the energy minimum)

25
C11H12O2
O -3.41 -1.07 0.18
H -1.31 -1.45 -3.88
O -2.00 -2.05 -3.59
H 1.69 -1.33 2.24
H -0.72 -1.06 1.86
C 3.73 0.22 1.33
C -2.43 -1.68 -2.37
H -3.21 -2.32 -1.99
C 0.40 1.58 0.08
C -2.55 -0.37 -0.32
C 2.26 0.38 1.07
H 4.03 -0.83 1.23
C -1.99 0.84 0.41
C -1.97 -0.65 -1.65
H 2.47 2.12 -0.15
C 1.77 1.42 0.29
H -1.18 -0.00 -2.02
H 4.32 0.81 0.62
H -2.54 0.93 1.35
H -2.19 1.73 -0.20
H 3.99 0.54 2.33
C 1.34 -0.51 1.63
C -0.03 -0.35 1.42
H 0.05 2.41 -0.53
C -0.51 0.70 0.65

Structure: Cc1ccc(CC(=O)/C=C/O)cc1

31
C12H13FN4S
H 0.63 -2.95 1.14
N -1.19 1.84 1.03
C 1.61 -1.27 0.21
C -1.95 0.96 -1.15
H 0.64 2.67 1.54
H -0.92 0.80 -1.44
C 1.46 -2.64 0.52
H -0.12 -0.47 1.26
H -3.17 0.08 1.71
C 0.17 2.21 0.67
C -3.62 0.35 0.76
H 4.43 -1.47 -1.71
H -4.16 2.07 -0.17
H -2.13 3.00 -0.50
C 1.01 1.03 0.25
C -2.16 2.00 -0.04
H 0.21 2.96 -0.13
N -3.48 1.77 0.52
H -4.67 0.06 0.74
S -2.70 -0.55 -0.57
C 2.69 -0.86 -0.61
C 2.36 -3.55 0.04
N 2.89 0.44 -0.96
C 0.75 -0.25 0.65
C 3.45 -3.14 -0.77
H -1.52 2.39 1.81
H 2.25 -4.60 0.28
N 2.07 1.36 -0.55
H 4.15 -3.88 -1.14
C 3.61 -1.82 -1.09
F -2.61 1.45 -2.28

Structure: F[C@@H]1SCN[C@H]1NCc1cc2ccccc2nn1

25
C8H12N2O2S
H 3.33 2.24 0.18
C -1.22 -1.55 -0.25
H 0.28 -0.13 1.67
H 2.63 0.17 1.80
H -0.43 1.96 0.89
O 1.17 -2.39 0.33
H 2.79 -0.10 0.07
C 2.34 1.96 0.54
O 0.82 -0.97 -1.67
C -2.04 -1.66 -1.34
C 1.23 2.20 -0.48
H 2.14 2.53 1.45
N -3.28 -1.89 -0.81
C 2.23 0.46 0.83
H -4.00 -2.04 1.21
H -4.13 -2.03 -1.32
H 1.51 1.78 -1.44
C 0.72 0.15 0.72
C -3.16 -1.89 0.55
H -0.69 1.14 -0.64
H -1.85 -1.60 -2.39
H 0.98 3.25 -0.61
S 0.51 -1.29 -0.30
N -1.92 -1.69 0.92
C 0.06 1.40 0.10

Structure: O=S(=O)(c1c[nH]cn1)C1CCCC1

51
C17H28F3NO2
H 3.45 2.07 -1.02
C -3.74 -0.85 -0.64
H -4.70 -1.33 -2.52
C -0.40 0.62 0.54
C -0.39 -2.51 0.35
F 1.91 -0.49 4.02
H -4.68 -0.77 -0.08
C -1.48 -2.36 -1.75
C 2.29 3.36 1.81
F 2.87 -0.78 2.11
C 1.79 1.49 0.20
H -3.48 0.16 -0.96
H 1.23 3.56 1.92
H 2.71 5.25 0.87
H -0.47 -2.37 1.43
O 0.40 1.76 0.27
C -1.30 -1.56 -0.44
C 2.87 4.19 0.66
H 3.53 1.64 1.45
C 2.23 3.81 -0.67
H 2.78 3.60 2.75
O 1.88 1.15 2.62
C -2.66 -1.43 0.27
H -4.27 -2.73 -1.54
H 2.68 4.38 -1.48
C -2.63 -1.89 -2.63
H -1.23 0.38 -1.41
H -0.54 -2.27 -2.32
H -2.35 -0.93 -3.07
C 2.47 1.89 1.51
N -1.69 -3.72 -1.26
H -2.75 -2.59 -3.46
H -1.39 -4.43 0.70
H -2.98 -2.42 0.59
F 3.78 0.49 3.57
H 0.65 -2.34 0.07
C -0.64 -0.21 -0.71
H -1.34 1.01 0.93
H 1.96 0.43 0.03
C 2.39 2.31 -0.93
H 1.17 4.05 -0.65
C 2.60 0.12 3.07
H 3.95 4.04 0.61
H -2.54 -0.82 1.17
C -0.83 -3.92 -0.08
H -1.50 -4.41 -1.98
H 1.90 2.02 -1.86
H 0.05 0.01 1.33
C -3.93 -1.74 -1.86
H 0.04 -4.54 -0.30
H 0.32 -0.40 -1.20

Structure: FC(F)(F)O[C@@H]1CCCC[C@@H]1OCC[C@@]12CCCC[C@@H]1NCC2

51
C17H28F3NO2
C -2.64 1.43 0.21
H 0.66 4.75 1.72
C -0.95 2.50 1.44
C 0.63 -2.89 -2.18
O 1.48 -1.27 -0.60
H -0.29 2.31 2.30
H -1.36 1.13 -1.56
O 0.19 -2.54 1.55
C -1.52 1.86 -0.77
H 1.59 -4.72 1.16
H -2.89 0.38 0.10
F -1.96 -2.07 1.22
H 1.05 0.73 1.22
H 2.07 0.62 -0.96
F -1.44 -3.82 2.34
C 1.90 -4.71 -0.99
C 1.92 -3.71 -2.15
H -0.41 -0.05 0.65
H 1.05 2.74 -1.43
C 1.13 0.09 -0.81
H -0.50 4.64 -1.10
H -1.78 2.81 -1.25
H -1.93 0.81 2.02
H 2.48 -3.31 0.56
C 0.32 4.48 -0.38
C 0.36 0.66 0.37
H 1.14 5.12 -0.70
H 1.66 2.93 0.21
C 1.66 -4.00 0.34
H 0.55 0.18 -1.74
H 2.83 -5.26 -0.95
F -1.06 -1.87 3.17
C -0.16 4.87 1.01
N -2.16 1.69 1.58
C 0.41 -2.17 -0.85
H -2.16 4.12 0.73
C 0.38 -3.20 0.27
C 0.76 3.02 -0.41
H 2.04 -4.23 -3.10
C -1.33 3.98 1.43
C -1.03 -2.58 2.05
H -0.47 -3.87 0.10
H -0.22 -3.53 -2.38
C -0.28 2.03 0.13
H 2.77 -3.04 -2.03
H 1.10 -5.44 -1.16
H -3.56 2.00 0.02
H -0.46 5.92 1.04
H 0.67 -2.14 -2.97
H -0.54 -1.63 -0.86
H -1.71 4.25 2.41

Structure: FC(F)(F)O[C@@H]1CCCC[C@@H]1OCC[C@]12CCCC[C@H]1NCC2